# Heats of reaction, computed (gas phase, 298.15 K, ±3 kJ/mol)

reaction: type, reaction enthalpy (kJ/mol), ΔG (kJ/mol), log10 K
- FC(F)(F)c1ccc2ccc(Cl)nc2c1 + O[N+](=O)[O-] → O=[N+]([O-])c1cc(Cl)nc2cc(C(F)(F)F)ccc12 + O: nitration of the aromatic ring with nitric acid, -95.3, -89.6, 15.7
- FC(F)(F)c1ccc2ccc(Cl)nc2c1 + ClCl → FC(F)(F)c1cc2nc(Cl)ccc2cc1Cl + Cl: chlorination of the aromatic ring, -106.1, -103.0, 18.1
- FC(F)(F)c1ccc2ccc(Cl)nc2c1 + ClCl → FC(F)(F)c1ccc2c(Cl)cc(Cl)nc2c1 + Cl: chlorination of the aromatic ring, -118.4, -116.1, 20.3
- FC(F)(F)c1ccc2ccc(Cl)nc2c1 + C → Cc1ccc2ccc(Cl)nc2c1 + FC(F)F: exchange of groups with methane, 16.8, 7.3, -1.3
- NCCC=CC(=O)CC(N)=O + CN → CN=C(C=CCCN)CC(N)=O + O: imine formation with methylamine, -1.6, 1.2, -0.2
- NCCC=CC(=O)CC(N)=O + C → C=CCCN + CC(=O)CC(N)=O: exchange of groups with methane, 26.3, 13.8, -2.4
- NCCC=CC(=O)CC(N)=O + CO → COC(O)(C=CCCN)CC(N)=O: addition of methanol to the carbonyl group, -29.3, 24.1, -4.2
- NCCC=CC(=O)CC(N)=O + Cl → NCCC(Cl)CC(=O)CC(N)=O: addition of hydrogen chloride to the C=C bond, -55.3, -11.4, 2.0
- CS(=O)CCC(Br)c1ccncc1 + C → CCC(Br)c1ccncc1 + CS(C)=O: exchange of groups with methane, 17.7, 5.6, -1.0
- CS(=O)CCC(Br)c1ccncc1 + N → CS(=O)CCC(N)c1ccncc1 + Br: exchange of bromine for amino, 18.3, 22.8, -4.0
- CS(=O)CCC(Br)c1ccncc1 → CS(=O)CC=Cc1ccncc1 + Br: loss of hydrogen bromide, 61.6, 13.4, -2.3
- CS(=O)CCC(Br)c1ccncc1 + O[N+](=O)[O-] → CS(=O)CCC(Br)c1ccnc([N+](=O)[O-])c1 + O: nitration of the aromatic ring with nitric acid, -120.8, -113.7, 19.9
- CCNCC(N)=O + ClCl → NC(=O)CNCCCl + Cl: chlorination of a saturated carbon, -120.7, -117.4, 20.6
- CCNCC(N)=O + C → CC + CNCC(N)=O: exchange of groups with methane, 19.5, 16.5, -2.9
- CCNCC(N)=O + ClCl → CCNC(Cl)C(N)=O + Cl: chlorination of a saturated carbon, -134.8, -132.8, 23.3
- CCNCC(N)=O + O → CCNCC(=O)O + N: hydrolysis of the C(=O)-N bond, 11.2, 13.3, -2.3